**Calculated enthalpies of homolysis (gas phase, 298.15 K, from a machine-learned potential, ±3 kJ/mol)**

CC(=O)Oc1cccc2ccc(Br)cc12

bond: radicals formed | enthalpy of homolysis (kJ/mol)
- C-O: C[C]=O + [O]c1cccc2ccc(Br)cc12 | 293
- C-Br: CC(=O)Oc1cccc2cc[c]cc12 + [Br] | 344
- C-C: [CH3] + O=[C]Oc1cccc2ccc(Br)cc12 | 391
- C-H: [CH2]C(=O)Oc1cccc2ccc(Br)cc12 + [H] | 412
- C-O: CC([O])=O + Brc1ccc2ccc[c]c2c1 | 419
- C-H: CC(=O)Oc1c[c]cc2ccc(Br)cc12 + [H] | 474
- C-H: CC(=O)Oc1cccc2[c]cc(Br)cc12 + [H] | 474
- C-H: CC(=O)Oc1[c]ccc2ccc(Br)cc12 + [H] | 475
- C-H: CC(=O)Oc1cc[c]c2ccc(Br)cc12 + [H] | 476
- C-H: CC(=O)Oc1cccc2c[c]c(Br)cc12 + [H] | 478
- C-H: CC(=O)Oc1cccc2ccc(Br)[c]c12 + [H] | 479

O=P(O)(O)OC1CCCO1

- C-H: O=P(O)(O)OC1CC[CH]O1 + [H] | 405
- C-O: [O]P(=O)(O)O + [CH]1CCCO1 | 410
- C-H: O=P(O)(O)O[C]1CCCO1 + [H] | 414
- C-H: O=P(O)(O)OC1C[CH]CO1 + [H] | 416
- C-H: O=P(O)(O)OC1[CH]CCO1 + [H] | 421
- O-P: O=[P](O)O + [O]C1CCCO1 | 476
- O-H: [O]P(=O)(O)OC1CCCO1 + [H] | 484
- O-P: O=[P](O)OC1CCCO1 + [OH] | 519

COC(=O)CC(=O)C(=O)Cc1ccco1

- C-C: COC(=O)CC(=O)[C]=O + [CH2]c1ccco1 | 280
- C-C: COC(=O)C[C]=O + O=[C]Cc1ccco1 | 318
- C-H: COC(=O)CC(=O)C(=O)[CH]c1ccco1 + [H] | 323
- C-C: [CH2]C(=O)OC + O=[C]C(=O)Cc1ccco1 | 330
- C-C: CO[C]=O + [CH2]C(=O)C(=O)Cc1ccco1 | 358
- C-O: [CH3] + [O]C(=O)CC(=O)C(=O)Cc1ccco1 | 378
- C-H: COC(=O)[CH]C(=O)C(=O)Cc1ccco1 + [H] | 395
- C-H: [CH2]OC(=O)CC(=O)C(=O)Cc1ccco1 + [H] | 419
- C-O: C[O] + O=[C]CC(=O)C(=O)Cc1ccco1 | 422
- C-C: [CH2]C(=O)C(=O)CC(=O)OC + [c]1ccco1 | 435
- C-H: COC(=O)CC(=O)C(=O)Cc1c[c]co1 + [H] | 502
- C-H: COC(=O)CC(=O)C(=O)Cc1cc[c]o1 + [H] | 502
- C-H: COC(=O)CC(=O)C(=O)Cc1[c]cco1 + [H] | 502